## Bond strengths of C=CCCc1cccc(C(C)C)c1 (calculated, isolated molecules, 298.15 K, machine-learned potential, ±0.6 kcal/mol)

bond,radicals formed,bond dissociation enthalpy (kcal/mol)
C-C,[CH2]C=C + [CH2]c1cccc(C(C)C)c1,62.8
C-C,C=CCCc1cccc([CH]C)c1 + [CH3],76.6
C-H,C=C[CH]Cc1cccc(C(C)C)c1 + [H],85.4
C-H,C=CCCc1cccc([C](C)C)c1 + [H],87.3
C-H,C=CC[CH]c1cccc(C(C)C)c1 + [H],88.3
C-C,C=CCCc1c[c]ccc1 + C[CH]C,100.6
C-C,[CH]=C + [CH2]Cc1cccc(C(C)C)c1,100.9
C-H,[CH2]C(C)c1cccc(CCC=C)c1 + [H],101.6
C-C,[CH2]CC=C + CC(C)c1c[c]ccc1,102.9
C-H,C=[C]CCc1cccc(C(C)C)c1 + [H],107.5
C-H,[CH]=CCCc1cccc(C(C)C)c1 + [H],110.9
C-H,C=CCCc1[c]c(C(C)C)ccc1 + [H],111.8
C-H,C=CCCc1c[c]cc(C(C)C)c1 + [H],112.3
C-H,C=CCCc1cc[c]c(C(C)C)c1 + [H],112.3
C-H,C=CCCc1[c]ccc(C(C)C)c1 + [H],112.7